Bond strengths of C=CCOC=CC(=C)C (calculated, gas phase, 298.15 K, ±0.5 kcal/mol)

bond,radicals formed,bond dissociation enthalpy (kcal/mol)
C-O,[CH2]C=C (allyl radical) + C=C(C)C=C[O],42.1
C-H,C=C[CH]OC=CC(=C)C + [H] (hydrogen atom),82.2
C-H,[CH2]C(=C)C=COCC=C + [H] (hydrogen atom),90.9
C-C,C=[C]C=COCC=C + [CH3] (methyl radical),94.4
C-C,[CH]=C (vinyl radical) + [CH2]OC=CC(=C)C,98.4
C-O,C=CC[O] + [CH]=CC(=C)C,100.6
C-H,C=CCOC=[C]C(=C)C + [H] (hydrogen atom),105.0
C-H,C=CCO[C]=CC(=C)C + [H] (hydrogen atom),109.3
C-H,C=[C]COC=CC(=C)C + [H] (hydrogen atom),109.7
C-H,[CH]=CCOC=CC(=C)C + [H] (hydrogen atom),111.5
C-H,[CH]=C(C)C=COCC=C + [H] (hydrogen atom),112.7
C-C,[CH]=COCC=C + C=[C]C,114.3